**Computed molecules in contact (gas phase, best geometry found, against the relaxed molecules far apart, ±0.004 eV)**

pair,interaction energy (eV),closest contact
NC=O with BrBr,-0.290,O···Br 2.61 Å